# Computed proton affinities (isolated molecules, 298.15 K, ±0.5 kcal/mol)

## C=Cc1csc(NC(C)=O)n1

ion formed: atom | proton affinity (kcal/mol)
C=Cc1csc(NC(C)=O)[nH+]1: N | 224.6
C=Cc1csc(NC(C)=[OH+])n1: O | 216.2

## C=Cc1csc(OC)n1

C=Cc1csc(OC)[nH+]1: N | 220.6
C=Cc1csc([OH+]C)n1: O | 175.9